Bond dissociation enthalpy by substituent, calculated (isolated molecules, 298.15 K, from a machine-learned potential, ±2 kJ/mol):

{"substituent": "dimethylamino", "molecule": "CN(C)NC(=O)NCC(=O)O", "product": "CN(C)[NH] + O=[C]NCC(=O)O", "bond_dissociation_enthalpy_kj_per_mol": 327}
{"substituent": "hydroxymethyl", "molecule": "O=C(O)CNC(=O)NCO", "product": "O=[C]NCC(=O)O + [NH]CO", "bond_dissociation_enthalpy_kj_per_mol": 404}
{"substituent": "4-(trifluoromethyl)phenyl", "molecule": "O=C(O)CNC(=O)Nc1ccc(C(F)(F)F)cc1", "product": "O=[C]NCC(=O)O + [NH]c1ccc(C(F)(F)F)cc1", "bond_dissociation_enthalpy_kj_per_mol": 348}
{"substituent": "2-furyl", "molecule": "O=C(O)CNC(=O)Nc1ccco1", "product": "O=[C]NCC(=O)O + [NH]c1ccco1", "bond_dissociation_enthalpy_kj_per_mol": 295}
{"substituent": "H", "molecule": "NC(=O)NCC(=O)O", "product": "[NH2] + O=[C]NCC(=O)O", "bond_dissociation_enthalpy_kj_per_mol": 409}
{"substituent": "cyanomethyl", "molecule": "N#CCNC(=O)NCC(=O)O", "product": "N#CC[NH] + O=[C]NCC(=O)O", "bond_dissociation_enthalpy_kj_per_mol": 399}
{"substituent": "benzyl", "molecule": "O=C(O)CNC(=O)NCc1ccccc1", "product": "O=[C]NCC(=O)O + [NH]Cc1ccccc1", "bond_dissociation_enthalpy_kj_per_mol": 400}
{"substituent": "2-hydroxyethyl", "molecule": "O=C(O)CNC(=O)NCCO", "product": "O=[C]NCC(=O)O + [NH]CCO", "bond_dissociation_enthalpy_kj_per_mol": 396}
{"substituent": "fluoromethyl", "molecule": "O=C(O)CNC(=O)NCF", "product": "O=[C]NCC(=O)O + [NH]CF", "bond_dissociation_enthalpy_kj_per_mol": 397}
{"substituent": "vinyl", "molecule": "C=CNC(=O)NCC(=O)O", "product": "C=C[NH] + O=[C]NCC(=O)O", "bond_dissociation_enthalpy_kj_per_mol": 343}
{"substituent": "methoxymethyl", "molecule": "COCNC(=O)NCC(=O)O", "product": "COC[NH] + O=[C]NCC(=O)O", "bond_dissociation_enthalpy_kj_per_mol": 405}
{"substituent": "propargyl", "molecule": "C#CCNC(=O)NCC(=O)O", "product": "C#CC[NH] + O=[C]NCC(=O)O", "bond_dissociation_enthalpy_kj_per_mol": 396}
{"substituent": "difluoromethyl", "molecule": "O=C(O)CNC(=O)NC(F)F", "product": "O=[C]NCC(=O)O + [NH]C(F)F", "bond_dissociation_enthalpy_kj_per_mol": 410}
{"substituent": "aminomethyl", "molecule": "NCNC(=O)NCC(=O)O", "product": "[NH]CN + O=[C]NCC(=O)O", "bond_dissociation_enthalpy_kj_per_mol": 398}
{"substituent": "dihydroxyboryl", "molecule": "O=C(O)CNC(=O)NB(O)O", "product": "O=[C]NCC(=O)O + [NH]B(O)O", "bond_dissociation_enthalpy_kj_per_mol": 468}

{"substituent": "H", "molecule": "CSC(C)(O)O", "product": "CS[C](O)O + [CH3]", "bond_dissociation_enthalpy_kj_per_mol": 362}
{"substituent": "methylthio", "molecule": "CSCC(O)(O)SC", "product": "[CH2]SC + CS[C](O)O", "bond_dissociation_enthalpy_kj_per_mol": 339}
{"substituent": "4-methoxyphenyl", "molecule": "COc1ccc(CC(O)(O)SC)cc1", "product": "[CH2]c1ccc(OC)cc1 + CS[C](O)O", "bond_dissociation_enthalpy_kj_per_mol": 315}
{"substituent": "methoxy", "molecule": "COCC(O)(O)SC", "product": "[CH2]OC + CS[C](O)O", "bond_dissociation_enthalpy_kj_per_mol": 352}
{"substituent": "4-methylphenyl", "molecule": "CSC(O)(O)Cc1ccc(C)cc1", "product": "CS[C](O)O + [CH2]c1ccc(C)cc1", "bond_dissociation_enthalpy_kj_per_mol": 315}
{"substituent": "cyclopropyl", "molecule": "CSC(O)(O)CC1CC1", "product": "CS[C](O)O + [CH2]C1CC1", "bond_dissociation_enthalpy_kj_per_mol": 353}

{"substituent": "H", "molecule": "O=C(CS)c1ccccc1", "product": "O=[C]c1ccccc1 + [CH2]S", "bond_dissociation_enthalpy_kj_per_mol": 321}
{"substituent": "nitro", "molecule": "O=C(CS)c1cccc([N+](=O)[O-])c1", "product": "O=[C]c1cccc([N+](=O)[O-])c1 + [CH2]S", "bond_dissociation_enthalpy_kj_per_mol": 326}
{"substituent": "dimethylamino", "molecule": "CN(C)c1cccc(C(=O)CS)c1", "product": "CN(C)c1cccc([C]=O)c1 + [CH2]S", "bond_dissociation_enthalpy_kj_per_mol": 323}
{"substituent": "formyl", "molecule": "O=Cc1cccc(C(=O)CS)c1", "product": "O=[C]c1cccc(C=O)c1 + [CH2]S", "bond_dissociation_enthalpy_kj_per_mol": 323}
{"substituent": "phenyl", "molecule": "O=C(CS)c1cccc(-c2ccccc2)c1", "product": "O=[C]c1cccc(-c2ccccc2)c1 + [CH2]S", "bond_dissociation_enthalpy_kj_per_mol": 323}
{"substituent": "carboxy", "molecule": "O=C(O)c1cccc(C(=O)CS)c1", "product": "O=[C]c1cccc(C(=O)O)c1 + [CH2]S", "bond_dissociation_enthalpy_kj_per_mol": 324}
{"substituent": "vinyl", "molecule": "C=Cc1cccc(C(=O)CS)c1", "product": "C=Cc1cccc([C]=O)c1 + [CH2]S", "bond_dissociation_enthalpy_kj_per_mol": 322}
{"substituent": "methylsulfonyl", "molecule": "CS(=O)(=O)c1cccc(C(=O)CS)c1", "product": "CS(=O)(=O)c1cccc([C]=O)c1 + [CH2]S", "bond_dissociation_enthalpy_kj_per_mol": 328}
{"substituent": "carbamoyl", "molecule": "NC(=O)c1cccc(C(=O)CS)c1", "product": "NC(=O)c1cccc([C]=O)c1 + [CH2]S", "bond_dissociation_enthalpy_kj_per_mol": 324}
{"substituent": "isopropyl", "molecule": "CC(C)c1cccc(C(=O)CS)c1", "product": "CC(C)c1cccc([C]=O)c1 + [CH2]S", "bond_dissociation_enthalpy_kj_per_mol": 321}
{"substituent": "aminomethyl", "molecule": "NCc1cccc(C(=O)CS)c1", "product": "NCc1cccc([C]=O)c1 + [CH2]S", "bond_dissociation_enthalpy_kj_per_mol": 322}
{"substituent": "ethyl", "molecule": "CCc1cccc(C(=O)CS)c1", "product": "CCc1cccc([C]=O)c1 + [CH2]S", "bond_dissociation_enthalpy_kj_per_mol": 321}
{"substituent": "trifluoromethyl", "molecule": "O=C(CS)c1cccc(C(F)(F)F)c1", "product": "O=[C]c1cccc(C(F)(F)F)c1 + [CH2]S", "bond_dissociation_enthalpy_kj_per_mol": 324}
{"substituent": "methylthio", "molecule": "CSc1cccc(C(=O)CS)c1", "product": "CSc1cccc([C]=O)c1 + [CH2]S", "bond_dissociation_enthalpy_kj_per_mol": 322}
{"substituent": "mercapto", "molecule": "O=C(CS)c1cccc(S)c1", "product": "O=[C]c1cccc(S)c1 + [CH2]S", "bond_dissociation_enthalpy_kj_per_mol": 322}
{"substituent": "cyano", "molecule": "N#Cc1cccc(C(=O)CS)c1", "product": "N#Cc1cccc([C]=O)c1 + [CH2]S", "bond_dissociation_enthalpy_kj_per_mol": 325}
{"substituent": "acetyl", "molecule": "CC(=O)c1cccc(C(=O)CS)c1", "product": "CC(=O)c1cccc([C]=O)c1 + [CH2]S", "bond_dissociation_enthalpy_kj_per_mol": 323}
{"substituent": "chloro", "molecule": "O=C(CS)c1cccc(Cl)c1", "product": "O=[C]c1cccc(Cl)c1 + [CH2]S", "bond_dissociation_enthalpy_kj_per_mol": 323}
{"substituent": "fluoro", "molecule": "O=C(CS)c1cccc(F)c1", "product": "O=[C]c1cccc(F)c1 + [CH2]S", "bond_dissociation_enthalpy_kj_per_mol": 323}
{"substituent": "ethynyl", "molecule": "C#Cc1cccc(C(=O)CS)c1", "product": "C#Cc1cccc([C]=O)c1 + [CH2]S", "bond_dissociation_enthalpy_kj_per_mol": 323}